Computed positions (Å) and forces (kcal/mol/Å, ±0.2), distorted molecules. Atoms in the order of the SMILES, hydrogens last

C=CCO/C=C/c1ccc(C)cc1:

Energy above the relaxed shape: 11.9 kcal/mol

{"atoms": ["C", "C", "C", "O", "C", "C", "C", "C", "C", "C", "C", "C", "C", "H", "H", "H", "H", "H", "H", "H", "H", "H", "H", "H", "H", "H", "H"],
 "positions": [[2.877, 4.256, 2.267], [2.759, 3.02, 2.742], [1.989, 1.919, 2.092], [1.403, 2.387, 0.894], [0.652, 1.496, 0.209], [0.411, 0.216, 0.523], [-0.432, -0.668, -0.29], [-1.413, -0.195, -1.167], [-2.167, -1.071, -1.935], [-1.988, -2.452, -1.847], [-2.83, -3.395, -2.658], [-1.023, -2.926, -0.961], [-0.262, -2.053, -0.196], [3.452, 4.997, 2.802], [2.403, 4.547, 1.341], [3.24, 2.745, 3.674], [1.207, 1.555, 2.766], [2.652, 1.075, 1.873], [0.247, 1.954, -0.682], [0.87, -0.23, 1.394], [-1.605, 0.867, -1.239], [-2.915, -0.676, -2.61], [-2.255, -4.267, -2.969], [-3.219, -2.907, -3.55], [-3.853, -3.825, -1.964], [-0.861, -3.993, -0.872], [0.489, -2.447, 0.478]],
 "forces": [[0.0, -0.1, 0.1], [-0.6, -0.1, -0.2], [0.4, 1.1, 0.0], [0.0, -0.4, 0.0], [0.2, 0.3, 0.1], [-0.1, -0.2, 0.4], [-0.2, -1.0, -0.2], [0.1, 0.6, -0.1], [-0.3, -0.5, -0.7], [-4.2, -1.8, 0.4], [-57.1, -23.3, 42.7], [0.3, -1.0, -0.2], [0.8, 0.8, 0.3], [0.0, 0.0, -0.2], [0.1, -0.1, 0.2], [0.1, -0.1, 0.0], [-0.2, -0.2, 0.2], [0.2, -0.4, -0.1], [-0.1, 0.2, -0.2], [0.1, 0.1, -0.2], [0.1, -0.1, -0.1], [-0.3, 0.0, 0.3], [-3.8, -1.6, 3.0], [-4.0, -1.0, 2.3], [69.2, 28.7, -48.1], [-0.3, 0.0, 0.2], [-0.4, 0.0, -0.3]]}

C[Si](C)(C)CC[C@@H](Br)c1ccc(Cl)cc1:

Energy above the relaxed shape: 9.3 kcal/mol

{"atoms": ["C", "Si", "C", "C", "C", "C", "C", "Br", "C", "C", "C", "C", "Cl", "C", "C", "H", "H", "H", "H", "H", "H", "H", "H", "H", "H", "H", "H", "H", "H", "H", "H", "H", "H"],
 "positions": [[-3.332, -1.099, -0.915], [-2.211, 0.387, -1.016], [-2.385, 1.321, -2.625], [-2.582, 1.504, 0.437], [-0.402, -0.188, -0.829], [0.601, 0.933, -0.872], [2.018, 0.441, -0.723], [3.258, 1.972, -0.903], [2.308, -0.268, 0.513], [2.846, -1.543, 0.548], [3.007, -2.275, 1.706], [2.772, -1.652, 2.965], [3.033, -2.542, 4.374], [2.24, -0.363, 2.981], [2.061, 0.297, 1.781], [-3.087, -1.785, -1.741], [-4.385, -0.797, -1.046], [-3.221, -1.645, -0.02], [-1.786, 2.23, -2.635], [-2.175, 0.68, -3.466], [-3.455, 1.633, -2.72], [-3.633, 1.903, 0.442], [-2.469, 1.013, 1.392], [-1.914, 2.401, 0.442], [-0.34, -0.749, 0.096], [-0.225, -0.89, -1.675], [0.534, 1.503, -1.827], [0.454, 1.664, -0.058], [2.285, -0.212, -1.556], [3.032, -2.023, -0.41], [3.441, -3.309, 1.686], [2.017, 0.092, 3.959], [1.674, 1.271, 1.829]],
 "forces": [[-7.3, 11.9, -40.6], [12.9, 1.3, 13.1], [-30.5, 5.8, 12.4], [-13.9, 32.9, -4.8], [-22.5, -8.2, -20.0], [4.7, 27.2, -2.8], [10.4, -1.1, -28.0], [-1.0, -0.1, -1.1], [8.7, -4.5, 61.5], [-10.0, -14.9, -29.2], [22.9, -11.2, 33.9], [-9.0, -6.9, -51.7], [2.9, -8.0, 20.1], [10.3, -8.1, 18.5], [-5.1, -9.0, -13.0], [-3.3, 2.5, 3.6], [8.4, -3.9, 3.3], [1.9, -11.7, 26.5], [2.2, -2.8, -3.3], [6.2, -1.7, -9.2], [17.1, -3.4, -0.1], [20.0, -8.2, -4.8], [4.8, -7.3, 6.6], [-10.4, -14.7, 0.0], [3.7, -4.9, 4.7], [1.5, 5.4, 11.9], [-0.1, -8.2, 13.8], [-6.1, -5.0, -7.2], [-0.7, 4.1, -1.2], [3.4, -1.5, 3.7], [-13.9, 27.4, -0.3], [2.1, -1.8, -16.8], [-10.3, 28.6, 0.5]]}

C=C[C@@H](C[C@H](C=C)C(F)(F)F)C(=O)OC:

Energy above the relaxed shape: 16.6 kcal/mol

{"atoms": ["C", "C", "C", "C", "C", "C", "C", "C", "F", "F", "F", "C", "O", "O", "C", "H", "H", "H", "H", "H", "H", "H", "H", "H", "H", "H", "H", "H"],
 "positions": [[-2.657, 0.774, -0.688], [-1.454, 1.287, -0.432], [-0.432, 0.611, 0.429], [0.816, 0.208, -0.38], [0.496, -0.855, -1.435], [0.104, -2.161, -0.808], [-1.066, -2.758, -1.019], [1.689, -1.048, -2.348], [2.037, 0.096, -2.952], [2.766, -1.485, -1.68], [1.465, -1.831, -3.196], [0.035, 1.542, 1.526], [0.15, 2.735, 1.417], [0.358, 0.861, 2.636], [0.874, 1.674, 3.699], [-3.362, 1.29, -1.323], [-2.966, -0.172, -0.261], [-1.161, 2.238, -0.858], [-0.858, -0.279, 0.891], [1.224, 1.098, -0.86], [1.575, -0.18, 0.302], [-0.314, -0.501, -2.076], [0.831, -2.607, -0.138], [-1.804, -2.326, -1.683], [-1.314, -3.692, -0.538], [1.111, 0.987, 4.501], [1.762, 2.205, 3.369], [0.125, 2.394, 4.016]],
 "forces": [[0.2, -0.4, 0.3], [0.1, -0.4, 0.2], [0.6, 0.8, 0.4], [-2.8, -0.3, 1.2], [1.5, 10.2, 12.8], [0.4, 1.2, -0.7], [0.1, -0.3, -0.2], [23.6, 125.4, 142.3], [7.8, 26.2, 1.6], [19.0, 3.0, 20.3], [-49.5, -165.1, -177.3], [-0.8, -1.3, -0.8], [0.2, 1.4, 0.2], [0.2, 0.0, 1.0], [-0.7, 0.0, -0.6], [-0.2, 0.1, -0.1], [0.1, 0.4, -0.1], [0.0, 0.2, 0.0], [-0.2, -0.2, 0.2], [0.0, -0.3, -0.2], [-0.1, 0.1, -0.4], [0.1, -0.1, -0.4], [-0.2, -0.1, 0.1], [-0.1, 0.1, -0.1], [-0.1, -0.3, 0.2], [0.1, -0.5, 0.4], [0.5, 0.3, -0.1], [0.1, 0.0, -0.1]]}

CP(C)/C(=C/C(N)=O)C1CC1:

Energy above the relaxed shape: 63.3 kcal/mol

{"atoms": ["C", "P", "C", "C", "C", "C", "N", "O", "C", "C", "C", "H", "H", "H", "H", "H", "H", "H", "H", "H", "H", "H", "H", "H", "H"],
 "positions": [[0.166, -1.837, -2.023], [-0.675, -1.437, -0.52], [-2.286, -0.741, -1.101], [0.168, -0.008, 0.11], [1.082, 0.597, -0.582], [1.82, 1.779, 0.012], [2.767, 2.177, -0.976], [1.586, 2.507, 0.973], [-0.298, 0.5, 1.583], [-0.07, -0.497, 2.671], [-1.586, -0.161, 2.187], [1.293, -2.04, -1.777], [-0.218, -2.653, -2.512], [0.122, -0.92, -2.714], [-2.847, -0.275, -0.114], [-2.886, -1.627, -1.562], [-2.01, 0.03, -1.805], [1.48, 0.348, -1.63], [2.945, 1.839, -1.852], [3.411, 3.007, -0.712], [-0.176, 1.459, 1.702], [0.242, 0.056, 3.508], [0.356, -1.437, 2.55], [-2.177, 0.486, 2.934], [-1.961, -0.949, 1.765]],
 "forces": [[77.4, 74.7, -9.1], [-29.6, -36.1, 39.8], [-29.5, -15.0, 45.7], [-66.9, 1.3, 60.1], [68.8, 43.9, -20.9], [10.3, 35.4, -65.8], [30.7, 84.3, 105.8], [12.2, -34.0, -15.7], [-30.2, -165.3, -86.1], [-55.4, 64.8, -5.4], [107.0, 116.6, 95.4], [-47.5, 7.6, -11.3], [-23.4, -44.8, -23.6], [5.4, -31.1, 13.3], [29.5, -27.7, -64.5], [20.3, 42.4, 17.8], [-13.4, 7.2, -8.5], [-22.8, 0.2, 42.6], [0.6, -34.8, -47.3], [-42.1, -46.8, -12.1], [19.2, 109.1, 22.8], [5.2, 1.0, 32.2], [9.6, -31.5, -14.8], [21.1, -29.3, -35.4], [-56.6, -92.0, -55.1]]}

CO[C@@](O)(Cc1ccccc1)C1CC1:

Energy above the relaxed shape: 48.0 kcal/mol

{"atoms": ["C", "O", "C", "O", "C", "C", "C", "C", "C", "C", "C", "C", "C", "C", "H", "H", "H", "H", "H", "H", "H", "H", "H", "H", "H", "H", "H", "H", "H", "H"],
 "positions": [[1.168, -2.253, 1.251], [1.435, -1.005, 1.017], [0.313, -0.77, -0.416], [-1.023, -1.021, -0.059], [0.507, 0.692, -0.837], [-0.004, 1.665, 0.189], [0.764, 2.015, 1.302], [0.261, 2.881, 2.264], [-1.022, 3.407, 2.134], [-1.796, 3.067, 1.032], [-1.286, 2.203, 0.066], [0.661, -1.699, -1.554], [-0.308, -1.904, -2.681], [-0.026, -3.024, -1.721], [1.76, -2.191, 2.158], [1.616, -2.983, 0.576], [0.156, -2.568, 1.498], [-1.296, -0.312, 0.534], [-0.023, 0.834, -1.778], [1.571, 0.843, -1.017], [1.752, 1.594, 1.413], [0.868, 3.143, 3.12], [-1.412, 4.079, 2.885], [-2.79, 3.475, 0.918], [-1.886, 1.947, -0.798], [1.711, -1.657, -1.816], [-1.267, -1.418, -2.591], [0.091, -1.972, -3.682], [0.57, -3.855, -2.065], [-0.803, -3.266, -1.014]],
 "forces": [[30.7, -89.8, 71.0], [-74.6, 120.8, -141.4], [-1.4, 20.6, 7.3], [35.0, -0.8, 8.7], [7.9, -4.7, 15.3], [-1.6, 1.2, 0.0], [1.2, -0.7, -0.1], [-0.9, 0.5, -0.1], [0.5, -0.5, -0.6], [0.5, 0.2, 0.7], [0.6, -0.7, -0.2], [15.4, -2.3, 21.9], [-4.5, -0.5, 1.8], [0.2, 0.7, -2.4], [1.0, -51.2, 26.7], [0.1, -2.2, -6.1], [-8.4, 7.3, -2.6], [-0.8, 2.3, 0.7], [-0.7, -1.8, -0.9], [0.4, 0.4, -0.2], [0.0, -0.5, 0.2], [0.0, -0.1, -0.1], [-0.1, 0.1, 0.1], [-0.5, 0.2, 0.0], [-0.3, 0.1, -0.2], [-0.5, -0.3, -0.3], [-0.6, 0.0, -0.5], [1.0, 1.3, 0.7], [0.2, 0.2, 0.1], [0.1, 0.3, 0.4]]}

N#Cc1ccc(/C=C\C(=O)CCl)cc1:

Energy above the relaxed shape: 126.0 kcal/mol

{"atoms": ["N", "C", "C", "C", "C", "C", "C", "C", "C", "O", "C", "Cl", "C", "C", "H", "H", "H", "H", "H", "H", "H", "H"],
 "positions": [[-0.267, -5.412, 1.5], [-0.281, -4.249, 1.251], [-0.16, -2.908, 1.124], [-1.043, -2.329, 1.956], [-0.949, -0.742, 1.76], [-0.374, 0.03, 0.842], [-0.217, 1.432, 0.754], [-0.023, 2.332, -0.247], [0.09, 1.857, -1.672], [-0.095, 0.716, -2.217], [0.461, 2.958, -2.751], [1.9, 3.929, -2.153], [0.711, -0.935, 0.204], [0.737, -2.255, 0.172], [-1.804, -2.51, 2.761], [-1.596, -0.008, 2.486], [-0.296, 1.908, 1.622], [0.015, 3.218, -0.124], [0.544, 2.549, -3.781], [-0.499, 3.724, -2.715], [1.385, -0.326, -0.552], [1.234, -2.997, -0.256]],
 "forces": [[-6.4, 63.4, -18.1], [24.5, -162.5, 13.6], [-25.1, 28.0, -1.3], [-6.3, 177.3, 4.1], [-106.2, 9.6, 100.8], [115.8, -133.2, -48.0], [-2.7, 25.2, -65.8], [-14.3, -319.0, -72.1], [6.7, -37.6, -84.9], [5.8, 73.8, 66.1], [-60.2, 37.8, 37.5], [-18.1, -14.7, -15.9], [10.1, 130.0, -90.1], [-90.0, 14.5, 100.9], [29.4, -22.3, -28.3], [22.8, -55.1, -27.5], [-12.5, 39.8, 90.4], [14.8, 257.7, 43.8], [9.3, 6.2, 23.1], [56.5, -39.0, -6.7], [-25.2, -35.6, 38.3], [71.3, -44.4, -59.8]]}

O=CC/C=C\[SiH3]:

Energy above the relaxed shape: 5.7 kcal/mol

{"atoms": ["O", "C", "C", "C", "C", "Si", "H", "H", "H", "H", "H", "H", "H", "H"],
 "positions": [[0.171, 2.845, 1.061], [0.971, 1.999, 1.121], [0.641, 0.488, 0.873], [-0.757, 0.248, 0.571], [-1.247, -0.569, -0.418], [-0.215, -1.617, -1.528], [2.047, 2.155, 1.339], [0.943, -0.004, 1.831], [1.301, 0.095, 0.131], [-1.5, 0.851, 1.103], [-2.296, -0.666, -0.512], [-0.028, -2.994, -1.006], [-0.965, -1.791, -2.812], [1.09, -1.075, -1.804]],
 "forces": [[-43.4, 57.1, 0.3], [41.7, -84.0, -10.1], [20.9, 24.2, 40.3], [-53.9, -14.1, -35.1], [42.4, 18.0, 33.2], [-20.2, -19.6, -12.9], [-2.4, 6.7, 1.9], [-4.7, 4.5, -11.8], [13.6, -4.2, -13.2], [8.7, -5.2, 2.8], [-23.2, 2.4, -1.2], [0.5, 3.1, 2.3], [5.6, 2.9, 5.6], [14.4, 8.3, -2.1]]}